**Vibrations (computed, gas phase, harmonic)**

COc1ccc([C@H]2C[C@H]2/C=C\OC(F)(F)F)cc1, C13H13F3O2

Frequencies (harmonic, cm-1): 10, 18, 22, 47, 76, 96, 104, 147, 164, 206, 251, 257, 292, 299, 356, 422, 431, 440, 458, 482, 518, 534, 571, 610, 625, 636, 649, 692, 730, 740, 757, 815, 827, 837, 848, 857, 919, 927, 930, 952, 979, 1005, 1030, 1058, 1073, 1083, 1095, 1127, 1135, 1183, 1190, 1193, 1197, 1204, 1213, 1249, 1268, 1277, 1284, 1321, 1333, 1340, 1359, 1404, 1446, 1460, 1480, 1497, 1506, 1518, 1558, 1625, 1665, 1735, 3020, 3088, 3143, 3148, 3158, 3178, 3181, 3188, 3197, 3207, 3218, 3236, 3237
Zero-point energy: 627 kJ/mol
Entropy at 298.15 K (vibrations below 60 cm^-1 counted as 60): 549.2 J/(mol K)
Rotational constants (GHz): 0.861, 0.152, 0.138

COc1ccc([C@H]2C[C@H]2/C=C/c2cccs2)cc1, C16H16OS

Frequencies (harmonic, cm-1): 18, 23, 26, 67, 78, 96, 118, 148, 183, 246, 265, 274, 291, 294, 354, 378, 423, 430, 478, 507, 516, 530, 578, 607, 625, 647, 691, 699, 703, 746, 764, 812, 820, 826, 842, 846, 859, 868, 883, 911, 926, 952, 974, 978, 1005, 1030, 1061, 1066, 1076, 1086, 1098, 1126, 1129, 1174, 1183, 1191, 1195, 1213, 1232, 1241, 1260, 1283, 1293, 1329, 1333, 1338, 1370, 1398, 1422, 1446, 1478, 1480, 1495, 1506, 1518, 1557, 1565, 1625, 1665, 1700, 3020, 3087, 3139, 3140, 3144, 3148, 3156, 3166, 3178, 3179, 3205, 3206, 3218, 3223, 3232, 3255
Zero-point energy: 725 kJ/mol
Entropy at 298.15 K (vibrations below 60 cm^-1 counted as 60): 546.7 J/(mol K)
Rotational constants (GHz): 0.529, 0.209, 0.162

COc1ccc([C@H]2C[C@H]2/C=C\c2cccs2)cc1, C16H16OS

Frequencies (harmonic, cm-1): 16, 26, 41, 61, 77, 91, 136, 174, 194, 230, 254, 278, 297, 320, 357, 412, 426, 473, 479, 517, 533, 543, 572, 626, 647, 652, 694, 701, 706, 740, 760, 773, 818, 826, 832, 843, 850, 864, 880, 915, 921, 950, 973, 982, 1001, 1030, 1061, 1072, 1076, 1085, 1097, 1126, 1131, 1135, 1183, 1193, 1196, 1213, 1214, 1242, 1253, 1282, 1301, 1334, 1340, 1352, 1370, 1402, 1446, 1447, 1479, 1482, 1495, 1506, 1518, 1557, 1558, 1626, 1666, 1677, 3020, 3086, 3137, 3144, 3150, 3156, 3164, 3171, 3172, 3180, 3204, 3208, 3217, 3224, 3231, 3253
Zero-point energy: 726 kJ/mol
Entropy at 298.15 K (vibrations below 60 cm^-1 counted as 60): 542.1 J/(mol K)
Rotational constants (GHz): 0.687, 0.203, 0.176

COc1ccc([C@H]2C[C@@H]2/C=C\c2cccs2)cc1, C16H16OS

Frequencies (harmonic, cm-1): 17, 33, 45, 48, 76, 104, 156, 167, 183, 232, 249, 270, 276, 330, 367, 420, 432, 443, 458, 527, 536, 544, 561, 599, 615, 646, 705, 713, 732, 743, 761, 784, 820, 828, 838, 856, 863, 871, 893, 923, 942, 958, 973, 974, 991, 1030, 1064, 1068, 1083, 1093, 1094, 1109, 1132, 1144, 1157, 1184, 1198, 1211, 1217, 1247, 1253, 1286, 1289, 1319, 1338, 1345, 1392, 1412, 1447, 1457, 1480, 1480, 1503, 1506, 1518, 1558, 1563, 1627, 1666, 1669, 3019, 3086, 3136, 3146, 3153, 3156, 3164, 3171, 3173, 3175, 3205, 3214, 3218, 3226, 3228, 3255
Zero-point energy: 726 kJ/mol
Entropy at 298.15 K (vibrations below 60 cm^-1 counted as 60): 542.7 J/(mol K)
Rotational constants (GHz): 0.594, 0.202, 0.162

COc1ccc(/C=C/[C@H]2C[C@H]2C(F)(F)F)cc1, C13H13F3O

Frequencies (harmonic, cm-1): 10, 30, 48, 53, 88, 100, 153, 182, 214, 227, 264, 265, 298, 329, 378, 418, 423, 458, 465, 503, 533, 537, 574, 607, 648, 679, 732, 768, 785, 818, 835, 843, 858, 866, 887, 946, 952, 975, 988, 1028, 1032, 1067, 1079, 1084, 1130, 1136, 1175, 1183, 1183, 1196, 1197, 1214, 1221, 1248, 1278, 1301, 1308, 1335, 1343, 1350, 1422, 1455, 1458, 1480, 1506, 1508, 1517, 1555, 1624, 1661, 1706, 3022, 3090, 3135, 3155, 3159, 3165, 3174, 3185, 3193, 3195, 3208, 3220, 3250
Zero-point energy: 615 kJ/mol
Entropy at 298.15 K (vibrations below 60 cm^-1 counted as 60): 530.8 J/(mol K)
Rotational constants (GHz): 1.316, 0.156, 0.148